Computed bond strengths of CCNC(=O)CF (isolated molecules, 298.15 K, ±0.019 eV):

bond: radicals formed; bond dissociation enthalpy (eV)
- N-H: CC[N]C(=O)CF + hydrogen atom, [H]; 4.824
- C-F: [CH2]C(=O)NCC + fluorine atom, [F]; 4.722
- C-H: [CH2]CNC(=O)CF + hydrogen atom, [H]; 4.435
- C-N: CC[NH] + O=[C]CF; 4.353
- C-N: ethyl radical, [CH2]C + [NH]C(=O)CF; 4.342
- C-H: CCNC(=O)[CH]F + hydrogen atom, [H]; 4.145
- C-H: C[CH]NC(=O)CF + hydrogen atom, [H]; 4.036
- C-C: CCN[C]=O + [CH2]F; 3.872
- C-C: methyl radical, [CH3] + [CH2]NC(=O)CF; 3.637